Calculated molecules in contact (isolated molecules, best geometry found, against the relaxed molecules far apart, ±0.4 kJ/mol)

pair,binding energy (kJ/mol),closest contact
CCCCOC with CC (ethane),10,H···H 2.52 Å
CN(C)C (trimethylamine) with NC(N)=O (urea),38,N···H 1.95 Å